# Geometry, calculated (isolated molecules, Å, at the energy minimum)

## CN[C@@H]1C[C@@H](F)N[C@H]2SCNC[C@@H]12, C8H16FN3S

Rotational constants (GHz): 0.853, 0.715, 0.481

29
CN[C@@H]1C[C@@H](F)N[C@H]2SCNC[C@@H]12 C8H16FN3S
C 0.1057 -1.8830 -2.5893
N -0.3210 -1.7242 -1.2035
C 0.2744 -0.5613 -0.5509
C 1.7716 -0.7923 -0.3637
C 2.4373 0.3285 0.4020
F 2.5373 1.4418 -0.4652
N 1.7468 0.6500 1.5948
C 0.3196 0.8467 1.5199
S -0.1251 2.4488 0.7194
C -1.9320 2.2166 0.8457
N -2.4215 1.0116 0.2256
C -1.8742 -0.1858 0.8483
C -0.3467 -0.3402 0.8273
H 0.0668 -0.9472 -3.1616
H -0.5346 -2.6150 -3.0767
H 1.1251 -2.2606 -2.6307
H -1.3261 -1.6207 -1.1979
H 0.1417 0.3491 -1.1533
H 2.2797 -0.8804 -1.3222
H 1.9107 -1.7267 0.1833
H 3.4668 0.0817 0.6546
H 2.2080 1.3861 2.1098
H -0.0573 0.9100 2.5429
H -2.2173 2.2025 1.8989
H -2.3788 3.0910 0.3787
H -2.2023 1.0294 -0.7631
H -2.1941 -0.1728 1.8939
H -2.3497 -1.0591 0.4027
H -0.1109 -1.2245 1.4305

## CN[C@@H]1C[C@H](F)N[C@@H]2SCNC[C@H]21, C8H16FN3S

Rotational constants (GHz): 0.874, 0.578, 0.363

29
CN[C@@H]1C[C@H](F)N[C@@H]2SCNC[C@H]21 C8H16FN3S
C 1.1223 1.7502 -2.6690
N 1.3280 0.9917 -1.4439
C 0.1009 0.6816 -0.7219
C -0.6032 1.9103 -0.1393
C -1.8305 1.5171 0.6422
F -2.3875 2.6336 1.2352
N -1.4716 0.6055 1.6965
C -0.8875 -0.6171 1.1695
S -0.5690 -1.7070 2.5833
C 0.1557 -3.0561 1.5808
N 1.2837 -2.6668 0.7823
C 0.9740 -1.6244 -0.1870
C 0.3907 -0.3294 0.3907
H 0.6431 2.7253 -2.5285
H 0.5016 1.1636 -3.3459
H 2.0823 1.9110 -3.1545
H 1.9505 1.5012 -0.8280
H -0.5702 0.2020 -1.4461
H 0.0730 2.4233 0.5482
H -0.8942 2.6070 -0.9249
H -2.6075 1.1142 -0.0232
H -2.2970 0.3798 2.2409
H -1.5808 -1.1540 0.4995
H -0.6216 -3.4508 0.9257
H 0.4393 -3.8303 2.2892
H 2.0397 -2.3665 1.3843
H 0.2557 -2.0420 -0.9006
H 1.8744 -1.3891 -0.7474
H 1.1055 0.1160 1.0920